## Reaction enthalpies from bond strengths, calculated (isolated molecules, 298.15 K, bond dissociation enthalpies in kcal/mol, ±0.5 kcal/mol)

CSSCc1ccco1 + ClCl (chlorine) → CSSCCl + Clc1ccco1 (2-chlorofuran): ΔH -13.1 kcal/mol
  broken: C-C in CSSCc1ccco1 107.5, Cl-Cl in ClCl (chlorine) 57.8
  formed: C-Cl in CSSCCl 77.3, C-Cl in Clc1ccco1 (2-chlorofuran) 101.1

O=C(O)CC#CCS + Cl (hydrogen chloride) → SCC#CCl + CC(=O)O (acetic acid): ΔH 13.4 kcal/mol
  broken: C-C in O=C(O)CC#CCS 118.8, Cl-H in Cl (hydrogen chloride) 103.0
  formed: C-Cl in SCC#CCl 109.8, C-H in CC(=O)O (acetic acid) 98.6

CC(C)CN=CCCN + N (ammonia) → NCCC=NCN + CCC (propane): ΔH 8.9 kcal/mol
  broken: C-C in CC(C)CN=CCCN 77.4, N-H in N (ammonia) 107.2
  formed: C-N in NCCC=NCN 77.3, C-H in CCC (propane) 98.4

NCCC=C[N+](=O)[O-] + C (methane) → CCN (ethylamine) + CC=C[N+](=O)[O-]: ΔH 2.8 kcal/mol
  broken: C-C in NCCC=C[N+](=O)[O-] 67.5, C-H in C (methane) 104.7
  formed: C-C in CCN (ethylamine) 82.5, C-H in CC=C[N+](=O)[O-] 86.9